Calculated bond dissociation enthalpy by substituent (isolated molecules, 298.15 K, ±0.5 kcal/mol):

substituent: molecule, product, bond dissociation enthalpy (kcal/mol)
nitro: N#Cc1ccc([N+](=O)[O-])[nH]1, N#CC1=CC=C([N+](=O)[O-])[N]1 + [H], 100.3
ethyl: CCc1ccc(C#N)[nH]1, CCC1=CC=C(C#N)[N]1 + [H], 93.1
phenyl: N#Cc1ccc(-c2ccccc2)[nH]1, N#CC1=CC=C(c2ccccc2)[N]1 + [H], 89.3
acetamido: CC(=O)Nc1ccc(C#N)[nH]1, CC(=O)NC1=CC=C(C#N)[N]1 + [H], 86.6
benzyl: N#Cc1ccc(Cc2ccccc2)[nH]1, N#CC1=CC=C(Cc2ccccc2)[N]1 + [H], 93.5
amino: N#Cc1ccc(N)[nH]1, N#CC1=CC=C(N)[N]1 + [H], 79.2
chloro: N#Cc1ccc(Cl)[nH]1, N#CC1=CC=C(Cl)[N]1 + [H], 91.1
methylsulfonyl: CS(=O)(=O)c1ccc(C#N)[nH]1, CS(=O)(=O)C1=CC=C(C#N)[N]1 + [H], 98.1

benzyl: COCC#CCCc1ccccc1, [CH2]OC + [C]#CCCc1ccccc1, 120.1
H: CC#CCOC, [C]#CC + [CH2]OC, 118.9
acetoxy: COCC#CCOC(C)=O, [CH2]OC + [C]#CCOC(C)=O, 120.2
formyl: COCC#CCC=O, [CH2]OC + [C]#CCC=O, 119.7
bromo: COCC#CCBr, [CH2]OC + [C]#CCBr, 120.4
aminomethyl: COCC#CCCN, [CH2]OC + [C]#CCCN, 118.9
ethynyl: C#CCC#CCOC, [C]#CCC#C + [CH2]OC, 119.6
chloro: COCC#CCCl, [CH2]OC + [C]#CCCl, 120.2

2-hydroxyethyl: CS(=O)CO[SiH2]CCO, CS(=O)[CH]O[SiH2]CCO + [H], 94.9
2-thienyl: CS(=O)CO[SiH2]c1cccs1, CS(=O)[CH]O[SiH2]c1cccs1 + [H], 96.6
cyclobutyl: CS(=O)CO[SiH2]C1CCC1, CS(=O)[CH]O[SiH2]C1CCC1 + [H], 95.0
H: CS(=O)CO[SiH3], CS(=O)[CH]O[SiH3] + [H], 94.9
4-pyridyl: CS(=O)CO[SiH2]c1ccncc1, CS(=O)[CH]O[SiH2]c1ccncc1 + [H], 94.8
phenyl: CS(=O)CO[SiH2]c1ccccc1, CS(=O)[CH]O[SiH2]c1ccccc1 + [H], 93.6
tert-butyl: CS(=O)CO[SiH2]C(C)(C)C, CS(=O)[CH]O[SiH2]C(C)(C)C + [H], 94.3